# Conformers, computed (isolated molecules, atoms numbered as in the SMILES, hydrogens last, ±0.4 kJ/mol)

## CC(C)[C@H]1C(=O)NC(=O)[C@H]1F

conformer	shape	relative energy (kJ/mol)
1	C1-C2-C4-C5 -51°	0.0
2	C1-C2-C4-C5 66°	3.4
3	C1-C2-C4-C5 179°	5.8

## CC(C)[C@H]1C(=O)NC(=O)[C@H]1c1ccco1

conformer	shape	relative energy (kJ/mol)
1	C1-C2-C4-C5 -49°; C8-C10-C11-C12 6°	0.0
2	C1-C2-C4-C5 60°; C8-C10-C11-C12 -116°	5.0
3	C1-C2-C4-C5 -59°; C8-C10-C11-C12 17°	6.7
4	C1-C2-C4-C5 172°; C8-C10-C11-C12 -133°	7.4
5	C1-C2-C4-C5 -46°; C8-C10-C11-C12 -145°	9.2

## CC(C)[C@H]1C(=O)NC(=O)[C@@H]1c1ccco1

conformer	shape	relative energy (kJ/mol)
1	C1-C2-C4-C5 -58°; C8-C10-C11-C12 117°	0.0
2	C1-C2-C4-C5 -59°; C8-C10-C11-C12 9°	0.9
3	C1-C2-C4-C5 75°; C8-C10-C11-C12 118°	3.1
4	C1-C2-C4-C5 75°; C8-C10-C11-C12 6°	3.2
5	C1-C2-C4-C5 65°; C8-C10-C11-C12 111°	4.8